Proton affinity by substituent, calculated (gas phase, 298.15 K, from a machine-learned potential, ±0.5 kcal/mol)

substituent	molecule	product	proton affinity (kcal/mol)
fluoromethyl	CC(=O)NCC(N)CF	CC(=O)NCC([NH3+])CF	229.7
H	CC(=O)NCCN	CC(=O)NCC[NH3+]	232.0
carboxymethyl	CC(=O)NCC(N)CC(=O)O	CC(=O)NCC([NH3+])CC(=O)O	233.3
propargyl	C#CCC(N)CNC(C)=O	C#CCC([NH3+])CNC(C)=O	233.4
2-furyl	CC(=O)NCC(N)c1ccco1	CC(=O)NCC([NH3+])c1ccco1	233.8
phenyl	CC(=O)NCC(N)c1ccccc1	CC(=O)NCC([NH3+])c1ccccc1	234.9